Geometry (calculated, gas phase, Å, at the energy minimum):

15
C5H9Cl
Cl -1.616 2.037 -1.384
H -1.241 -0.571 -0.796
H 1.283 -1.302 0.762
C 0.576 0.463 -1.190
H 1.653 0.376 -1.285
C -0.224 -0.100 1.724
H 0.068 -1.576 -1.403
H -0.265 -2.100 0.931
H 0.671 2.495 -1.798
H 0.243 0.863 1.520
H -1.304 0.046 1.695
C 0.070 1.659 -1.479
H 0.050 -0.401 2.733
C 0.204 -1.142 0.701
C -0.167 -0.748 -0.731

Structure: CCC/C=C\Cl

29
C6H10N6O7
H -1.256 -1.943 -1.063
O 0.318 -1.262 2.379
C -1.104 2.586 -1.876
O -1.638 -0.929 1.134
H -0.212 -0.405 -2.339
N 2.183 0.306 0.997
H -0.859 -3.236 2.433
O -1.045 1.917 -2.889
O 0.255 -1.247 -2.289
C -1.463 0.329 0.783
C -0.170 -1.940 -1.162
O -1.552 0.619 -0.540
N 0.356 -1.333 0.060
H -0.983 4.376 -0.908
H -0.798 4.439 -2.639
C -1.259 1.930 -0.552
N -1.047 2.421 0.622
H 3.590 -1.019 0.215
O 3.287 1.151 1.203
H -1.475 -3.314 0.903
N -0.675 -3.047 1.458
H 0.759 -0.421 2.164
H 0.201 -2.960 -1.253
H 2.874 1.940 1.560
N -1.022 3.927 -1.806
N -1.189 1.357 1.518
C -0.351 -1.689 1.291
C 2.562 -0.775 0.450
O 1.712 -1.777 0.148

Structure: NC(=O)c1nnc(O[C@](N)(O)N(CO)O/C=N/O)o1

29
C6H10N6O7
C 1.995 2.189 1.012
C -3.790 -2.110 -0.958
C -2.695 -1.115 -0.796
H 0.333 2.839 1.726
O 3.337 -2.314 1.463
N 2.018 -2.193 1.923
N 1.367 0.952 0.526
H -0.042 2.383 -0.968
N -4.978 -1.642 -0.518
C -0.768 -0.311 -0.891
H 2.927 -0.067 -1.064
C 1.287 0.866 -0.942
O -1.441 -1.432 -1.201
N 0.687 1.983 -1.540
N -2.780 0.068 -0.293
H 1.384 2.666 -1.792
C 1.527 -1.070 1.599
N -1.496 0.615 -0.348
H -5.051 -0.711 -0.152
H 2.744 2.575 0.321
O 2.494 0.654 -1.538
O 2.232 -0.126 0.918
O 0.509 -0.344 -1.188
H -5.785 -2.231 -0.598
O 1.028 3.186 1.160
O -3.592 -3.207 -1.432
H 0.512 -0.824 1.873
H 3.565 -3.202 1.746
H 2.473 1.921 1.953

Structure: NC(=O)c1nnc(O[C@](N)(O)N(CO)O/C=N\O)o1

24
C8H11NO4
C 0.141 1.951 0.811
H -3.448 -1.239 -0.585
H -1.520 0.410 -0.501
H -0.101 -1.186 -1.281
C -1.206 -0.156 1.491
C -1.712 -0.331 0.265
C -0.354 0.980 1.883
O 1.111 0.430 -0.796
O -0.007 1.134 3.036
H -2.690 -2.190 0.680
H 3.439 1.386 -1.444
O -2.371 -3.373 -1.669
N -0.595 -1.976 -1.664
H -0.143 -2.543 -2.358
H 3.627 0.208 -0.132
H 0.504 2.839 1.317
H 4.423 1.802 -0.012
C -1.811 -2.384 -1.236
H -0.662 2.211 0.124
C 3.554 1.265 -0.371
H -1.385 -0.877 2.280
O 2.436 1.849 0.316
C -2.485 -1.530 -0.162
C 1.254 1.320 0.010

Structure: COC(=O)CC(=O)/C=C/CC(N)=O

24
C8H11NO4
H -3.084 -0.750 0.313
C 0.934 -0.458 0.253
C 0.018 -0.600 -0.895
H 0.350 4.288 0.465
O 2.092 1.967 -1.800
H 0.162 3.607 -1.176
N -1.220 -3.193 1.386
C 2.187 0.366 0.003
C -2.078 -1.141 0.438
H -1.600 -0.680 1.298
C -2.224 -2.646 0.663
C -1.288 -0.896 -0.809
H 2.840 -0.186 -0.672
C 0.842 3.760 -0.342
H 1.714 4.308 -0.688
H 2.682 0.523 0.958
O 1.238 2.497 0.210
O 0.749 -0.977 1.339
H 0.446 -0.398 -1.870
O -3.163 -3.276 0.217
C 1.860 1.684 -0.654
H -1.843 -0.969 -1.737
H -1.200 -4.191 1.485
H -0.412 -2.637 1.614

Structure: COC(=O)CC(=O)/C=C\CC(N)=O

30
C9H19NO
H -0.945 0.781 -0.857
O 0.781 -1.248 -1.716
H -0.190 2.282 1.567
H 1.383 -2.101 0.049
C 0.143 0.830 -0.815
C -0.099 0.295 -3.314
H -1.713 -1.132 1.356
C 0.715 0.147 -2.045
N -1.441 -0.241 -3.116
H -1.993 -0.123 -3.954
H -0.174 1.357 -3.554
H 0.448 -0.191 -4.129
H -1.368 -1.236 -2.946
C 0.694 -0.867 2.667
H 1.369 1.764 2.218
H 0.305 -0.727 3.677
C 0.608 -1.426 -0.310
H 0.494 -1.898 2.373
H 1.776 -0.726 2.699
H -0.085 1.666 3.216
C -1.466 -0.122 1.681
C 0.043 0.123 1.701
C 0.692 -0.035 0.317
H -1.982 0.580 1.027
H -0.367 -1.887 -0.129
H 1.755 0.207 0.437
H 0.453 1.872 -0.750
C 0.300 1.544 2.203
H 1.733 0.506 -2.238
H -1.868 0.007 2.687

Structure: CC(C)(C)[C@H]1CO[C@@H](CN)C1